# Bonds broken and formed, computed (isolated molecules, 298.15 K, bond dissociation enthalpies in kcal/mol, machine-learned potential, ±0.5 kcal/mol)

N=C(CF)c1cccs1 + ammonia (N) → NCF + N=Cc1cccs1; broken C-C in N=C(CF)c1cccs1 86.5, N-H in ammonia (N) 107.2; formed C-N in NCF 95.8, C-H in N=Cc1cccs1 96.1; ΔH 193.7 - 191.9 = 1.8 kcal/mol